# Geometry, calculated (isolated molecules, Å, at the energy minimum)

## C=C(C#N)/C=C/NC(C)=O, C7H8N2O

18
C7H8N2O
C 3.1092 0.1721 -0.6964
H -3.6191 -1.5662 -0.4023
H -1.3613 -0.5305 -1.8078
N 3.6619 -0.0004 -1.6994
C 2.3628 0.3741 0.5190
C 0.9160 0.2091 0.4597
H 0.3604 0.3602 1.3705
H 2.4827 0.8621 2.5617
C 0.2928 -0.1139 -0.6847
H -4.1742 0.0007 0.1911
H 4.0972 0.8216 1.6457
O -1.8434 0.1024 1.2266
C -3.4496 -0.4910 -0.4487
C 3.0249 0.7051 1.6410
H 0.8649 -0.2602 -1.5916
C -2.0662 -0.1870 0.0698
N -1.0733 -0.2937 -0.8762
H -3.5856 -0.1646 -1.4781

Rotational constants (GHz): 3.252, 0.619, 0.522

## C=C(C)C(=C)/C=C/C(=O)OC, C9H12O2

23
C9H12O2
H 2.1309 1.5799 2.8673
H 3.7821 0.5811 -0.5955
H -3.5014 -1.1387 -3.4746
C -0.4207 0.5044 0.8626
H 0.0215 -0.2631 -1.0686
H 2.8048 2.0486 -0.0261
C -2.1450 -0.1300 -0.7414
C 0.9380 0.7172 1.3508
H 2.4181 -1.6874 1.5948
C -3.5860 -0.7753 -2.4573
C 2.9384 0.9763 -0.0458
C 2.2384 -1.3302 0.5798
H -4.1115 -1.4937 -1.8334
C -0.7318 0.0170 -0.3463
O -3.1027 0.1321 -0.0548
H -1.2358 0.7879 1.5192
H -4.1173 0.1724 -2.4290
H 3.0721 -1.6341 -0.0498
H 0.2984 1.7976 3.0496
O -2.2428 -0.6063 -1.9958
C 2.0838 0.1642 0.5803
C 1.1348 1.4036 2.4882
H 1.3336 -1.8234 0.2257

Rotational constants (GHz): 2.199, 0.508, 0.450